## Calculated molecules in contact (gas phase, best geometry found, against the relaxed molecules far apart, machine-learned potential, ±0.004 eV)

| pair | binding energy (eV) | closest contact |
| --- | --- | --- |
| CCCCCCl with dimethyl ether (COC) | 0.168 | H···O 2.50 Å |
| O=C(Cl)C1CC1 with hydrogen cyanide (C#N) | 0.194 | O···H 2.10 Å |
| NBCBr with bromomethane (CBr) | 0.114 | H···H 2.66 Å |
| hydrogen fluoride (F) with [SiH4] | 0.056 | H···H 1.87 Å |
| cyclopentane (C1CCCC1) with bromine (BrBr) | 0.105 | H···Br 3.13 Å |
| [SiH4] with neopentane (CC(C)(C)C) | 0.054 | H···H 2.73 Å |